**Calculated bond strengths (gas phase, 298.15 K, from a machine-learned potential, ±1.9 kJ/mol)**

CSc1nccc(N)n1

{"bond": "C-H", "radicals_formed": "CSc1nc[c]c(N)n1 + hydrogen atom ([H])", "bond_dissociation_enthalpy_kj_per_mol": 480.6}
{"bond": "C-N", "radicals_formed": "CSc1n[c]ccn1 + amino radical ([NH2])", "bond_dissociation_enthalpy_kj_per_mol": 450.2}
{"bond": "C-H", "radicals_formed": "CSc1n[c]cc(N)n1 + hydrogen atom ([H])", "bond_dissociation_enthalpy_kj_per_mol": 448.8}
{"bond": "N-H", "radicals_formed": "CSc1nccc([NH])n1 + hydrogen atom ([H])", "bond_dissociation_enthalpy_kj_per_mol": 418.8}
{"bond": "C-H", "radicals_formed": "[CH2]Sc1nccc(N)n1 + hydrogen atom ([H])", "bond_dissociation_enthalpy_kj_per_mol": 397.2}
{"bond": "C-S", "radicals_formed": "C[S] + Nc1ccn[c]n1", "bond_dissociation_enthalpy_kj_per_mol": 361.4}
{"bond": "C-S", "radicals_formed": "methyl radical ([CH3]) + Nc1ccnc([S])n1", "bond_dissociation_enthalpy_kj_per_mol": 322.2}

O=COCCCCO

{"bond": "O-H", "radicals_formed": "[O]CCCCOC=O + hydrogen atom ([H])", "bond_dissociation_enthalpy_kj_per_mol": 437.1}
{"bond": "C-H", "radicals_formed": "O=COC[CH]CCO + hydrogen atom ([H])", "bond_dissociation_enthalpy_kj_per_mol": 417.2}
{"bond": "C-O", "radicals_formed": "formyl radical ([CH]=O) + [O]CCCCO", "bond_dissociation_enthalpy_kj_per_mol": 412.7}
{"bond": "C-H", "radicals_formed": "O=[C]OCCCCO + hydrogen atom ([H])", "bond_dissociation_enthalpy_kj_per_mol": 409.9}
{"bond": "C-H", "radicals_formed": "O=CO[CH]CCCO + hydrogen atom ([H])", "bond_dissociation_enthalpy_kj_per_mol": 409.9}
{"bond": "C-H", "radicals_formed": "O=COCC[CH]CO + hydrogen atom ([H])", "bond_dissociation_enthalpy_kj_per_mol": 407.0}
{"bond": "C-H", "radicals_formed": "O=COCCC[CH]O + hydrogen atom ([H])", "bond_dissociation_enthalpy_kj_per_mol": 395.2}
{"bond": "C-O", "radicals_formed": "[CH2]CCCOC=O + hydroxyl radical ([OH])", "bond_dissociation_enthalpy_kj_per_mol": 392.1}
{"bond": "C-O", "radicals_formed": "[O]C=O + [CH2]CCCO", "bond_dissociation_enthalpy_kj_per_mol": 385.1}
{"bond": "C-C", "radicals_formed": "[CH2]COC=O + [CH2]CO", "bond_dissociation_enthalpy_kj_per_mol": 376.9}
{"bond": "C-C", "radicals_formed": "[CH2]OC=O + [CH2]CCO", "bond_dissociation_enthalpy_kj_per_mol": 374.5}
{"bond": "C-C", "radicals_formed": "[CH2]CCOC=O + [CH2]O", "bond_dissociation_enthalpy_kj_per_mol": 360.9}

[O-][N+]#CCCl

{"bond": "C-C", "radicals_formed": "[C]#[N+][O-] + [CH2]Cl", "bond_dissociation_enthalpy_kj_per_mol": 374.1}
{"bond": "C-H", "radicals_formed": "[O-][N+]#C[CH]Cl + hydrogen atom ([H])", "bond_dissociation_enthalpy_kj_per_mol": 356.2}
{"bond": "C-Cl", "radicals_formed": "[CH2]C#[N+][O-] + chlorine atom ([Cl])", "bond_dissociation_enthalpy_kj_per_mol": 274.6}

COC(=O)OCC1CO1

{"bond": "C-H", "radicals_formed": "COC(=O)OCC1[CH]O1 + hydrogen atom ([H])", "bond_dissociation_enthalpy_kj_per_mol": 433.5}
{"bond": "C-H", "radicals_formed": "COC(=O)OC[C]1CO1 + hydrogen atom ([H])", "bond_dissociation_enthalpy_kj_per_mol": 432.8}
{"bond": "C-O", "radicals_formed": "methoxy radical (C[O]) + O=[C]OCC1CO1", "bond_dissociation_enthalpy_kj_per_mol": 429.9}
{"bond": "C-O", "radicals_formed": "CO[C]=O + [O]CC1CO1", "bond_dissociation_enthalpy_kj_per_mol": 429.1}
{"bond": "C-H", "radicals_formed": "[CH2]OC(=O)OCC1CO1 + hydrogen atom ([H])", "bond_dissociation_enthalpy_kj_per_mol": 418.3}
{"bond": "C-H", "radicals_formed": "COC(=O)O[CH]C1CO1 + hydrogen atom ([H])", "bond_dissociation_enthalpy_kj_per_mol": 403.2}
{"bond": "C-C", "radicals_formed": "[CH2]OC(=O)OC + [CH]1CO1", "bond_dissociation_enthalpy_kj_per_mol": 398.2}
{"bond": "C-O", "radicals_formed": "methyl radical ([CH3]) + [O]C(=O)OCC1CO1", "bond_dissociation_enthalpy_kj_per_mol": 369.6}
{"bond": "C-O", "radicals_formed": "COC([O])=O + [CH2]C1CO1", "bond_dissociation_enthalpy_kj_per_mol": 361.1}

Cc1ncc(CN)cn1

{"bond": "C-H", "radicals_formed": "Cc1n[c]c(CN)cn1 + hydrogen atom ([H])", "bond_dissociation_enthalpy_kj_per_mol": 441.2}
{"bond": "C-C", "radicals_formed": "methyl radical ([CH3]) + NCc1cn[c]nc1", "bond_dissociation_enthalpy_kj_per_mol": 429.3}
{"bond": "N-H", "radicals_formed": "Cc1ncc(C[NH])cn1 + hydrogen atom ([H])", "bond_dissociation_enthalpy_kj_per_mol": 420.4}
{"bond": "C-C", "radicals_formed": "Cc1nc[c]cn1 + [CH2]N", "bond_dissociation_enthalpy_kj_per_mol": 406.4}
{"bond": "C-H", "radicals_formed": "[CH2]c1ncc(CN)cn1 + hydrogen atom ([H])", "bond_dissociation_enthalpy_kj_per_mol": 385.8}
{"bond": "C-H", "radicals_formed": "Cc1ncc([CH]N)cn1 + hydrogen atom ([H])", "bond_dissociation_enthalpy_kj_per_mol": 336.8}
{"bond": "C-N", "radicals_formed": "[CH2]c1cnc(C)nc1 + amino radical ([NH2])", "bond_dissociation_enthalpy_kj_per_mol": 307.9}

SCCCC1CC1

{"bond": "C-H", "radicals_formed": "SCCCC1[CH]C1 + hydrogen atom ([H])", "bond_dissociation_enthalpy_kj_per_mol": 456.0}
{"bond": "C-H", "radicals_formed": "SCCC[C]1CC1 + hydrogen atom ([H])", "bond_dissociation_enthalpy_kj_per_mol": 443.7}
{"bond": "C-C", "radicals_formed": "[CH2]CCS + [CH]1CC1", "bond_dissociation_enthalpy_kj_per_mol": 411.4}
{"bond": "C-H", "radicals_formed": "SC[CH]CC1CC1 + hydrogen atom ([H])", "bond_dissociation_enthalpy_kj_per_mol": 409.0}
{"bond": "C-H", "radicals_formed": "SCC[CH]C1CC1 + hydrogen atom ([H])", "bond_dissociation_enthalpy_kj_per_mol": 405.4}
{"bond": "C-H", "radicals_formed": "S[CH]CCC1CC1 + hydrogen atom ([H])", "bond_dissociation_enthalpy_kj_per_mol": 392.6}
{"bond": "S-H", "radicals_formed": "[S]CCCC1CC1 + hydrogen atom ([H])", "bond_dissociation_enthalpy_kj_per_mol": 362.9}
{"bond": "C-C", "radicals_formed": "[CH2]CS + [CH2]C1CC1", "bond_dissociation_enthalpy_kj_per_mol": 358.4}
{"bond": "C-C", "radicals_formed": "[CH2]S + [CH2]CC1CC1", "bond_dissociation_enthalpy_kj_per_mol": 348.8}
{"bond": "C-S", "radicals_formed": "sulfanyl radical ([SH]) + [CH2]CCC1CC1", "bond_dissociation_enthalpy_kj_per_mol": 313.1}

CC(O)CC(=O)O

{"bond": "O-H", "radicals_formed": "CC(O)CC([O])=O + hydrogen atom ([H])", "bond_dissociation_enthalpy_kj_per_mol": 465.7}
{"bond": "C-O", "radicals_formed": "CC(O)C[C]=O + hydroxyl radical ([OH])", "bond_dissociation_enthalpy_kj_per_mol": 462.0}
{"bond": "O-H", "radicals_formed": "CC([O])CC(=O)O + hydrogen atom ([H])", "bond_dissociation_enthalpy_kj_per_mol": 456.1}
{"bond": "C-H", "radicals_formed": "[CH2]C(O)CC(=O)O + hydrogen atom ([H])", "bond_dissociation_enthalpy_kj_per_mol": 430.8}
{"bond": "C-O", "radicals_formed": "C[CH]CC(=O)O + hydroxyl radical ([OH])", "bond_dissociation_enthalpy_kj_per_mol": 409.5}
{"bond": "C-H", "radicals_formed": "CC(O)[CH]C(=O)O + hydrogen atom ([H])", "bond_dissociation_enthalpy_kj_per_mol": 404.3}
{"bond": "C-C", "radicals_formed": "[CH2]C(C)O + O=[C]O", "bond_dissociation_enthalpy_kj_per_mol": 401.1}
{"bond": "C-H", "radicals_formed": "C[C](O)CC(=O)O + hydrogen atom ([H])", "bond_dissociation_enthalpy_kj_per_mol": 393.0}
{"bond": "C-C", "radicals_formed": "methyl radical ([CH3]) + O=C(O)C[CH]O", "bond_dissociation_enthalpy_kj_per_mol": 365.8}
{"bond": "C-C", "radicals_formed": "C[CH]O + [CH2]C(=O)O", "bond_dissociation_enthalpy_kj_per_mol": 356.8}

O=CCC(O)CCl

{"bond": "O-H", "radicals_formed": "[O]C(CCl)CC=O + hydrogen atom ([H])", "bond_dissociation_enthalpy_kj_per_mol": 455.7}
{"bond": "C-H", "radicals_formed": "O=CCC(O)[CH]Cl + hydrogen atom ([H])", "bond_dissociation_enthalpy_kj_per_mol": 414.9}
{"bond": "C-O", "radicals_formed": "O=CC[CH]CCl + hydroxyl radical ([OH])", "bond_dissociation_enthalpy_kj_per_mol": 402.8}
{"bond": "C-H", "radicals_formed": "O=C[CH]C(O)CCl + hydrogen atom ([H])", "bond_dissociation_enthalpy_kj_per_mol": 389.7}
{"bond": "C-H", "radicals_formed": "O=CC[C](O)CCl + hydrogen atom ([H])", "bond_dissociation_enthalpy_kj_per_mol": 383.5}
{"bond": "C-H", "radicals_formed": "O=[C]CC(O)CCl + hydrogen atom ([H])", "bond_dissociation_enthalpy_kj_per_mol": 378.8}
{"bond": "C-Cl", "radicals_formed": "[CH2]C(O)CC=O + chlorine atom ([Cl])", "bond_dissociation_enthalpy_kj_per_mol": 358.2}
{"bond": "C-C", "radicals_formed": "O=CC[CH]O + [CH2]Cl", "bond_dissociation_enthalpy_kj_per_mol": 358.1}
{"bond": "C-C", "radicals_formed": "formyl radical ([CH]=O) + [CH2]C(O)CCl", "bond_dissociation_enthalpy_kj_per_mol": 355.6}
{"bond": "C-C", "radicals_formed": "[CH2]C=O + O[CH]CCl", "bond_dissociation_enthalpy_kj_per_mol": 334.1}